**Conformers, computed (gas phase, atoms numbered as in the SMILES, hydrogens last, machine-learned potential, ±0.4 kJ/mol)**

**C/N=C(\CCC(C)=O)NC(C)=O**

conformer,shape,relative energy (kJ/mol)
1,N2-C3-C4-C5 -121°; C3-C4-C5-C6 65°; C4-C5-C6-C7 -170°; N2-C3-N9-C10 -153°; C3-N9-C10-C11 168°,0.00
2,N2-C3-C4-C5 -121°; C3-C4-C5-C6 66°; C4-C5-C6-C7 -167°; N2-C3-N9-C10 -154°; C3-N9-C10-C11 173°,0.33
3,N2-C3-C4-C5 -99°; C3-C4-C5-C6 -176°; C4-C5-C6-C7 91°; N2-C3-N9-C10 -180°; C3-N9-C10-C11 179°,2.07
4,N2-C3-C4-C5 -89°; C3-C4-C5-C6 -64°; C4-C5-C6-C7 -99°; N2-C3-N9-C10 -179°; C3-N9-C10-C11 -178°,5.67
5,N2-C3-C4-C5 91°; C3-C4-C5-C6 80°; C4-C5-C6-C7 -172°; N2-C3-N9-C10 3°; C3-N9-C10-C11 6°; hydrogen bond N9-H···O8 2.15 Å,7.32

**C/N=C(/CCC(C)=O)Oc1ccccc1**

conformer,shape,relative energy (kJ/mol)
1,N2-C3-C4-C5 5°; C3-C4-C5-C6 64°; C4-C5-C6-C7 -154°; N2-C3-O9-C10 -74°; C3-O9-C10-C11 -16°,0.00
2,N2-C3-C4-C5 2°; C3-C4-C5-C6 67°; C4-C5-C6-C7 -148°; N2-C3-O9-C10 68°; C3-O9-C10-C11 -168°,6.93
3,N2-C3-C4-C5 -2°; C3-C4-C5-C6 -180°; C4-C5-C6-C7 -178°; N2-C3-O9-C10 -69°; C3-O9-C10-C11 -11°,11.55
4,N2-C3-C4-C5 98°; C3-C4-C5-C6 -62°; C4-C5-C6-C7 -56°; N2-C3-O9-C10 -49°; C3-O9-C10-C11 -38°,12.10